## Calculated reaction energies (isolated molecules, 298.15 K, ±3 kJ/mol)

reaction	type	ΔH (kJ/mol)
CC(=O)C(N)C(=O)NCC(=O)O + methane (C) ⇌ acetic acid (CC(=O)O) + CNC(=O)C(N)C(C)=O	exchange of groups with methane	12.0